Computed geometry (gas phase, Å, at the energy minimum):

17
C5H5F3N2O2
F -1.093 0.473 -2.411
C 0.161 -0.191 1.198
F 0.932 0.536 -3.142
H -1.143 0.958 -0.045
H -0.473 -3.464 0.840
O -1.714 -1.362 0.302
H 0.946 -2.652 1.403
C -0.076 0.893 0.166
N -0.006 -2.613 1.097
C 0.130 0.943 -2.180
O 0.636 0.494 -1.009
N 0.821 3.186 1.081
C 0.424 2.190 0.652
H 1.231 -0.371 1.296
C -0.611 -1.439 0.803
F 0.051 2.273 -2.214
H -0.217 0.147 2.163

Structure: N#C[C@H](CC(N)=O)OC(F)(F)F

17
C5H9BrO2
C 0.534 0.357 2.034
H -1.066 0.509 0.627
C -0.321 -0.782 -1.576
C 0.528 -0.480 -0.359
H 1.196 0.353 -0.554
C -0.288 -0.213 0.892
H 0.293 -1.158 -2.399
O -0.950 1.541 -1.649
H -1.708 0.233 -2.969
H -1.051 -1.568 -1.367
H 1.317 -0.340 2.323
H -0.111 0.520 2.901
Br 1.722 -2.004 -0.052
O 1.201 1.553 1.665
C -1.054 0.425 -2.100
H 0.543 2.186 1.368
H -0.785 -1.131 1.213

Structure: O=CC[C@H](Br)CCO

29
C10H16N2Si
H 1.052 3.654 -1.357
H -1.893 1.623 -1.035
N -1.576 -4.391 -0.093
H 0.982 2.070 -2.114
C -0.758 -2.341 0.870
C 1.705 -0.375 0.437
H -1.884 -3.870 1.870
H 0.055 2.590 2.639
C -0.335 -2.819 -1.423
C 0.666 2.909 1.795
H 2.293 2.462 -0.999
H 0.676 -0.338 -1.500
H 1.711 2.723 2.047
N 0.428 0.303 0.574
C -1.431 -3.554 0.940
C -1.031 -4.009 -1.250
H 2.548 0.170 0.025
H -0.689 -1.690 1.731
C -1.619 2.201 -0.151
H 0.082 -2.570 -2.389
H -1.160 -4.689 -2.082
H 0.541 3.986 1.672
C -0.186 -1.959 -0.339
H -1.861 3.247 -0.348
H 1.944 -1.088 1.216
Si 0.184 1.996 0.249
C 1.226 2.590 -1.186
C 0.572 -0.691 -0.478
H -2.241 1.860 0.677

Structure: C[Si](C)(C)[N@]1C[C@H]1c1ccncc1

29
C10H16N2Si
H -0.989 2.382 0.926
N 2.303 2.534 1.619
H -2.178 -1.567 2.127
H -0.846 -3.233 -1.589
H 1.520 -1.794 -0.068
H 0.890 -0.430 -2.237
N -1.053 -0.169 -1.268
Si -0.934 -1.346 0.007
C -1.496 -2.946 -0.760
C -0.086 0.033 -2.336
H 1.124 -0.707 1.263
H -3.085 -0.601 0.959
H -0.485 0.049 -3.342
H 0.781 -2.432 1.395
H -2.512 -2.860 -1.145
C 0.546 1.627 -0.386
H -1.102 1.905 -1.771
C -0.423 1.139 -1.409
H 3.825 1.871 0.410
C 0.784 -1.582 0.709
C 0.978 2.668 1.735
H -1.729 0.111 1.841
C 0.073 2.243 0.772
H 2.358 1.055 -1.403
C 2.750 1.964 0.499
C 1.924 1.502 -0.521
H 0.627 3.137 2.644
H -1.474 -3.755 -0.029
C -2.090 -0.798 1.358

Structure: C[Si](C)(C)[N@]1C[C@@H]1c1ccncc1

44
C15H24N2O3
H -3.610 -1.837 -2.785
C -0.733 -1.209 3.072
C 3.269 0.266 -0.555
O 3.144 -0.561 0.572
H 1.375 -2.082 1.033
H 2.881 1.065 1.822
H 0.586 3.026 0.207
H 0.950 -0.988 -1.262
H 0.840 0.617 0.621
H 0.720 0.336 -2.408
H -3.707 0.608 -3.100
H 0.455 2.724 -1.538
C 1.006 1.000 -0.391
N 0.899 -1.753 1.853
C 1.462 -1.051 2.863
H -3.342 0.800 -0.069
H -1.486 1.649 -2.322
C 0.252 2.311 -0.542
C -1.029 -0.138 -1.227
H -3.605 2.153 -1.164
H -1.449 -0.716 -3.256
H 3.109 -0.394 -1.407
H 3.160 -0.315 3.878
H -4.886 0.123 -1.897
N -0.439 -1.856 1.948
C 0.420 -0.683 3.688
H 3.483 -1.729 2.886
C -1.680 1.237 -1.317
O 2.383 1.342 -0.555
H 4.483 0.301 1.888
H 0.488 -0.121 4.602
C -1.658 -1.082 -2.244
C -3.166 -1.180 -2.036
O -1.134 2.127 -0.353
C 2.930 -0.789 2.924
C 0.483 -0.010 -1.396
H -1.195 -2.068 -2.161
H -1.230 -0.527 -0.223
C -3.173 1.155 -1.089
C -3.816 0.200 -2.091
H 4.264 0.715 -0.603
C 3.409 0.110 1.799
H -3.358 -1.631 -1.059
H -1.757 -1.145 3.396

Structure: c1cc(CCOCO[C@H]2CO[C@@H]3CCCC[C@H]3C2)[nH]n1

44
C15H24N2O3
H -1.324 -2.583 -2.238
C -1.105 -0.602 -1.446
H 0.948 -0.975 -1.990
H -2.868 0.403 -0.681
C -1.126 1.489 -0.080
C -1.868 -1.634 -2.278
H -2.633 -0.341 -3.832
O 0.029 1.512 2.810
H 2.920 -2.474 3.608
O -1.653 1.177 1.212
H -2.550 -2.035 -4.280
C -0.654 -0.994 -4.358
H 4.590 -1.887 1.505
H 0.981 -0.944 4.831
C 3.843 -1.263 1.964
H -2.841 -1.813 -1.816
H -2.070 1.251 -2.001
H -0.857 -1.086 -0.498
C 0.373 1.178 -0.184
C -2.024 -1.245 -3.743
C -1.896 0.655 -1.105
H 0.612 0.285 0.400
H -0.741 -0.735 -5.413
H 2.289 1.368 2.115
C 1.152 -0.080 4.190
H -1.951 1.988 3.011
C 2.237 -0.418 3.225
C 0.207 -0.177 -2.124
N 3.650 -0.030 1.509
H -0.527 1.048 -3.704
H -0.061 -1.912 -4.304
C 0.051 0.126 -3.605
H 0.977 1.999 0.198
N 2.678 0.461 2.297
H -1.289 2.556 -0.264
O 0.721 1.025 -1.542
H -0.940 0.429 4.270
H 1.460 0.746 4.835
C -0.156 0.291 3.518
H -0.962 2.989 1.893
H 1.039 0.330 -4.020
C 2.984 -1.563 3.040
H -0.472 -0.495 2.828
C -1.171 1.977 2.246

Structure: c1cc(CCOCO[C@H]2CO[C@@H]3CCCC[C@@H]3C2)[nH]n1